Computed bonds broken and formed (gas phase, 298.15 K, bond dissociation enthalpies in kJ/mol, ±2 kJ/mol)

c1nc2c(s1)SCCC2 + Cl -> Clc1nc2c(s1)SCCC2 + [H][H]: ΔH 71.9 kJ/mol
  broken: C-H in c1nc2c(s1)SCCC2 464.4, Cl-H in Cl 431.1
  formed: C-Cl in Clc1nc2c(s1)SCCC2 388.2, H-H in [H][H] 435.4